Relaxed molecules, computed positions (Å). Atoms in the order of the SMILES, hydrogens last

C#CC/C(O)=C\C(=O)CB(O)O:

{"atoms": ["C", "C", "C", "C", "O", "C", "C", "O", "C", "B", "O", "O", "H", "H", "H", "H", "H", "H", "H", "H", "H"],
 "positions": [[-3.411, -3.011, -1.322], [-2.548, -2.375, -0.767], [-1.476, -1.573, -0.186], [-0.697, -0.814, -1.238], [-1.061, -0.984, -2.516], [0.334, 0.017, -0.975], [0.828, 0.287, 0.366], [0.357, -0.247, 1.372], [1.962, 1.27, 0.504], [1.74, 2.326, 1.684], [1.013, 2.01, 2.774], [2.307, 3.566, 1.652], [-4.183, -3.585, -1.772], [-0.789, -2.201, 0.38], [-1.875, -0.865, 0.54], [-1.813, -1.593, -2.552], [0.81, 0.504, -1.812], [2.841, 0.683, 0.796], [2.199, 1.739, -0.45], [0.66, 1.114, 2.671], [2.8, 3.733, 0.85]]}

Double bonds: C4=C6, C7=O8
Triple bond: C1#C2

NC(=O)[SiH2]COC(F)(F)F:

{"atoms": ["N", "C", "O", "Si", "C", "O", "C", "F", "F", "F", "H", "H", "H", "H", "H", "H"],
 "positions": [[2.082, 1.427, -1.548], [1.773, 0.891, -0.34], [1.864, 1.52, 0.704], [1.195, -0.919, -0.201], [-0.393, -0.862, 0.798], [-1.374, -0.202, -0.031], [-2.566, -0.011, 0.55], [-2.487, 0.739, 1.652], [-3.147, -1.162, 0.913], [-3.355, 0.598, -0.315], [2.325, 2.402, -1.594], [1.888, 0.932, -2.397], [2.213, -1.667, 0.555], [0.959, -1.544, -1.519], [-0.747, -1.857, 1.067], [-0.227, -0.283, 1.707]]}

Double bond: C2=O3

C=C(/C=C/Cc1ccccc1)OC:

{"atoms": ["C", "C", "C", "C", "C", "C", "C", "C", "C", "C", "C", "O", "C", "H", "H", "H", "H", "H", "H", "H", "H", "H", "H", "H", "H", "H", "H"],
 "positions": [[3.099, 0.175, -0.223], [2.048, 0.622, -0.929], [0.672, 0.348, -0.521], [-0.405, 0.772, -1.189], [-1.831, 0.504, -0.791], [-1.983, -0.314, 0.46], [-2.03, -1.705, 0.398], [-2.129, -2.466, 1.558], [-2.18, -1.842, 2.799], [-2.132, -0.454, 2.872], [-2.034, 0.302, 1.71], [2.128, 1.359, -2.066], [3.43, 1.662, -2.523], [4.123, 0.361, -0.498], [2.91, -0.402, 0.668], [0.563, -0.239, 0.382], [-0.261, 1.358, -2.089], [-2.342, 1.463, -0.668], [-2.334, 0.002, -1.622], [-1.987, -2.195, -0.567], [-2.166, -3.545, 1.492], [-2.259, -2.432, 3.701], [-2.174, 0.039, 3.834], [-1.993, 1.382, 1.771], [3.305, 2.248, -3.428], [3.987, 0.752, -2.748], [3.978, 2.246, -1.781]]}

Double bonds: C1=C2, C3=C4
Aromatic bonds: C6:C7, C6:C11, C7:C8, C8:C9, C9:C10, C10:C11

CC#C/N=C/C=C\c1ccc(C)cc1:

{"atoms": ["C", "C", "C", "N", "C", "C", "C", "C", "C", "C", "C", "C", "C", "C", "H", "H", "H", "H", "H", "H", "H", "H", "H", "H", "H", "H", "H"],
 "positions": [[3.336, 4.313, 2.009], [2.497, 3.162, 2.329], [1.803, 2.206, 2.59], [1.069, 1.156, 3.001], [0.39, 0.501, 2.122], [-0.441, -0.605, 2.544], [-1.14, -1.416, 1.726], [-1.119, -1.438, 0.257], [-2.311, -1.673, -0.436], [-2.336, -1.701, -1.822], [-1.17, -1.516, -2.566], [-1.204, -1.526, -4.067], [0.024, -1.317, -1.875], [0.053, -1.279, -0.485], [4.389, 4.052, 2.097], [3.137, 5.135, 2.695], [3.156, 4.665, 0.995], [0.399, 0.788, 1.071], [-0.528, -0.731, 3.615], [-1.808, -2.132, 2.19], [-3.226, -1.827, 0.121], [-3.273, -1.877, -2.336], [-1.502, -0.551, -4.454], [-0.224, -1.762, -4.478], [-1.917, -2.261, -4.438], [0.946, -1.203, -2.429], [0.999, -1.164, 0.026]]}

Double bonds: N4=C5, C6=C7
Triple bond: C2#C3
Aromatic bonds: C8:C9, C8:C14, C9:C10, C10:C11, C11:C13, C13:C14